Calculated tautomers (gas phase, 298.15 K, ±1.8 kJ/mol):

{"tautomer_a": "CCc1csc(=S)[nH]1", "tautomer_b": "CCc1csc(S)n1", "delta_h_a_to_b_kj_per_mol": 12.0, "delta_g_a_to_b_kj_per_mol": 9.2, "b_at_equilibrium": 2}
{"tautomer_a": "CC=C1NC(c2ccccc2)=CS1", "tautomer_b": "CCc1nc(-c2ccccc2)cs1", "delta_h_a_to_b_kj_per_mol": -90.7, "delta_g_a_to_b_kj_per_mol": -88.4, "b_at_equilibrium": ">99"}
{"tautomer_a": "CC=C1NC(Br)=CS1", "tautomer_b": "CCc1nc(Br)cs1", "delta_h_a_to_b_kj_per_mol": -92.9, "delta_g_a_to_b_kj_per_mol": -90.2, "b_at_equilibrium": ">99"}
{"tautomer_a": "CC=C1NC(C#N)=CS1", "tautomer_b": "CCc1nc(C#N)cs1", "delta_h_a_to_b_kj_per_mol": -91.6, "delta_g_a_to_b_kj_per_mol": -88.9, "b_at_equilibrium": ">99"}
{"tautomer_a": "CC=C1NC(C(=O)O)=CS1", "tautomer_b": "CCc1nc(C(=O)O)cs1", "delta_h_a_to_b_kj_per_mol": -84.7, "delta_g_a_to_b_kj_per_mol": -81.2, "b_at_equilibrium": ">99"}
{"tautomer_a": "CC=C1NC(C(=O)OC)=CS1", "tautomer_b": "CCc1nc(C(=O)OC)cs1", "delta_h_a_to_b_kj_per_mol": -77.5, "delta_g_a_to_b_kj_per_mol": -74.7, "b_at_equilibrium": ">99"}